Reaction thermochemistry, calculated (isolated molecules, 298.15 K, ±0.017 to 0.03 eV)

reaction: heat of reaction (eV) | Gibbs energy of reaction (eV) | log10 K
OC=C=Cc1ccc(Cl)cc1 + water, O = OC(O)C=Cc1ccc(Cl)cc1: -1.207 | -0.705 | 11.9
OC=C=Cc1ccc(Cl)cc1 + bromine, BrBr = OC(Br)C(Br)=Cc1ccc(Cl)cc1: -1.686 | -1.150 | 19.4
OC=C=Cc1ccc(Cl)cc1 + hydrogen bromide, Br = OC=CC(Br)c1ccc(Cl)cc1: -1.195 | -0.690 | 11.7
OC=C=Cc1ccc(Cl)cc1 + hydrogen, [H][H] = OC=CCc1ccc(Cl)cc1: -1.725 | -1.334 | 22.6
OC=C=Cc1ccc(Cl)cc1 + hydrogen, [H][H] = OCC=Cc1ccc(Cl)cc1: -1.669 | -1.293 | 21.9
OC=C=Cc1ccc(Cl)cc1 + methane, C = C=C=CO + Cc1ccc(Cl)cc1: 0.328 | 0.214 | -3.6
OC=C=Cc1ccc(Cl)cc1 + nitric acid, O[N+](=O)[O-] = O=[N+]([O-])c1cc(C=C=CO)ccc1Cl + water, O: -1.002 | -0.938 | 15.9
OC=C=Cc1ccc(Cl)cc1 + hydrogen chloride, Cl = OC(Cl)C=Cc1ccc(Cl)cc1: -1.189 | -0.708 | 12.0
[SiH3]C=C=CCl + hydrogen, [H][H] = [SiH3]CC=CCl: -1.822 | -1.421 | 24.0
[SiH3]C=C=CCl + hydrogen, [H][H] = [SiH3]C=CCCl: -1.745 | -1.359 | 23.0
[SiH3]C=C=CCl + hydrogen chloride, Cl = [SiH3]C=C(Cl)CCl: -1.159 | -0.679 | 11.5
[SiH3]C=C=CCl + water, O = OC(=C[SiH3])CCl: -1.205 | -0.706 | 11.9
[SiH3]C=C=CCl + hydrogen bromide, Br = [SiH3]CC(Br)=CCl: -1.212 | -0.727 | 12.3
[SiH3]C=C=CCl + water, O = OC(=CCl)C[SiH3]: -1.260 | -0.751 | 12.7
[SiH3]C=C=CCl + hydrogen bromide, Br = [SiH3]C=CC(Cl)Br: -1.065 | -0.591 | 10.0
[SiH3]C=C=CCl + bromine, BrBr = [SiH3]C(Br)C(Br)=CCl: -1.543 | -1.020 | 17.2
[SiH3]C=C=Cc1ccncc1 + chlorine, ClCl = [SiH3]C=C=Cc1ccncc1Cl + hydrogen chloride, Cl: -1.236 | -1.207 | 20.4
[SiH3]C=C=Cc1ccncc1 + 1,3-butadiene, C=CC=C = [SiH3]C=C1CC=CCC1c1ccncc1: -1.963 | -1.298 | 21.9
[SiH3]C=C=Cc1ccncc1 + chlorine, ClCl = [SiH3]C=C=Cc1ccnc(Cl)c1 + hydrogen chloride, Cl: -1.341 | -1.310 | 22.1
[SiH3]C=C=Cc1ccncc1 + hydrogen chloride, Cl = [SiH3]C=C(Cl)Cc1ccncc1: -0.940 | -0.460 | 7.8
[SiH3]C=C=Cc1ccncc1 + hydrogen bromide, Br = [SiH3]C=CC(Br)c1ccncc1: -0.880 | -0.402 | 6.8
[SiH3]C=C=Cc1ccncc1 + bromine, BrBr = [SiH3]C=C(Br)C(Br)c1ccncc1: -1.367 | -0.840 | 14.2
[SiH3]C=C=Cc1ccncc1 + water, O = OC([SiH3])C=Cc1ccncc1: -0.549 | -0.047 | 0.8
[SiH3]C=C=Cc1ccncc1 + hydrogen chloride, Cl = [SiH3]C=CC(Cl)c1ccncc1: -0.766 | -0.290 | 4.9